Computed enthalpies of isomers (isolated molecules, 298.15 K)

C15H21N3O4S (±4 kJ/mol):

isomer	relative enthalpy (kJ/mol)
CC(=O)N[C@H]1CC[C@@](/N=C/c2ccccc2)(OCS(N)(=O)=O)C1	15.8
CC(=O)Nc1cccc(NS(=O)(=O)[C@H]2C[C@H]3OCC[C@H]3CN2)c1	0.0

C14H15FOS (±1.1 kJ/mol):

isomer	relative enthalpy (kJ/mol)
C=C[C@H](CC(C)=O)S/C=C\c1ccc(F)cc1	3.1
C=C[C@H](CC(C)=O)S/C=C/c1ccc(F)cc1	0.0